**Bond strengths of CS(=O)(=O)C=NOC(=O)CC=O (computed, gas phase, 298.15 K, from a machine-learned potential, ±0.5 kcal/mol)**

| bond | radicals formed | bond dissociation enthalpy (kcal/mol) |
| --- | --- | --- |
| C-S | [CH3] (methyl radical) + O=CCC(=O)ON=C[S](=O)=O | 74.9 |
| C-S | C[S](=O)=O + [CH]=NOC(=O)CC=O | 69.7 |
| N-O | CS(=O)(=O)C=[N] + [O]C(=O)CC=O | 49.4 |
| C-O | CS(=O)(=O)C=N[O] + O=[C]CC=O | 71.6 |
| C-C | CS(=O)(=O)C=NO[C]=O + [CH2]C=O | 83.2 |
| C-C | [CH2]C(=O)ON=CS(C)(=O)=O + [CH]=O (formyl radical) | 76.9 |
| C-H | [CH2]S(=O)(=O)C=NOC(=O)CC=O + [H] (hydrogen atom) | 105.3 |
| C-H | CS(=O)(=O)[C]=NOC(=O)CC=O + [H] (hydrogen atom) | 105.4 |
| C-H | CS(=O)(=O)C=NOC(=O)[CH]C=O + [H] (hydrogen atom) | 91.1 |
| C-H | CS(=O)(=O)C=NOC(=O)C[C]=O + [H] (hydrogen atom) | 90.1 |